Isomers of C16H15N7, calculated (isolated molecules, 298.15 K, ±1.4 kJ/mol):

isomer,relative enthalpy (kJ/mol)
C[C@H](c1cnn[nH]1)c1ncncc1/C=C/c1cnnc2c1CC2,1
C[C@H](c1cnn[nH]1)c1ncncc1/C=C\c1cnnc2c1CC2,0